Interaction energies, calculated (gas phase, molecules kept rigid in the shapes that they have in contact, zero with the same shapes far apart, from a machine-learned potential, ±0.4 kJ/mol)

N#CCCBr and O, C···O

{"distance_angstrom": 2.57, "energy_kj_per_mol": -12.8}
{"distance_angstrom": 2.77, "energy_kj_per_mol": -22.2}
{"distance_angstrom": 2.97, "energy_kj_per_mol": -24.4}
{"distance_angstrom": 3.17, "energy_kj_per_mol": -23.2}
{"distance_angstrom": 3.37, "energy_kj_per_mol": -20.7}
{"distance_angstrom": 3.67, "energy_kj_per_mol": -16.4}
{"distance_angstrom": 3.97, "energy_kj_per_mol": -12.6}
{"distance_angstrom": 4.47, "energy_kj_per_mol": -8.1}
{"distance_angstrom": 4.97, "energy_kj_per_mol": -5.3}
{"distance_angstrom": 5.97, "energy_kj_per_mol": -2.5}
{"distance_angstrom": 6.97, "energy_kj_per_mol": -1.3}
{"distance_angstrom": 8.97, "energy_kj_per_mol": -0.5}

C/C=C(/O)CN and CO, N···H

{"distance_angstrom": 1.46, "energy_kj_per_mol": -19.9}
{"distance_angstrom": 1.66, "energy_kj_per_mol": -46.4}
{"distance_angstrom": 1.86, "energy_kj_per_mol": -52.4}
{"distance_angstrom": 2.06, "energy_kj_per_mol": -49.0}
{"distance_angstrom": 2.26, "energy_kj_per_mol": -41.9}
{"distance_angstrom": 2.56, "energy_kj_per_mol": -30.2}
{"distance_angstrom": 2.86, "energy_kj_per_mol": -20.3}
{"distance_angstrom": 3.36, "energy_kj_per_mol": -9.4}
{"distance_angstrom": 3.86, "energy_kj_per_mol": -4.0}
{"distance_angstrom": 4.86, "energy_kj_per_mol": -0.5}
{"distance_angstrom": 5.86, "energy_kj_per_mol": 0.1}
{"distance_angstrom": 7.86, "energy_kj_per_mol": 0.1}

N#CCC(=O)F and Clc1ccccc1, C···Cl

{"distance_angstrom": 3.13, "energy_kj_per_mol": -13.5}
{"distance_angstrom": 3.33, "energy_kj_per_mol": -22.1}
{"distance_angstrom": 3.53, "energy_kj_per_mol": -24.1}
{"distance_angstrom": 3.73, "energy_kj_per_mol": -22.9}
{"distance_angstrom": 3.93, "energy_kj_per_mol": -20.4}
{"distance_angstrom": 4.23, "energy_kj_per_mol": -16.1}
{"distance_angstrom": 4.53, "energy_kj_per_mol": -12.3}
{"distance_angstrom": 5.03, "energy_kj_per_mol": -7.6}
{"distance_angstrom": 5.53, "energy_kj_per_mol": -4.6}
{"distance_angstrom": 6.53, "energy_kj_per_mol": -1.8}
{"distance_angstrom": 7.53, "energy_kj_per_mol": -0.7}
{"distance_angstrom": 9.53, "energy_kj_per_mol": 0.0}

O=CCS and OC=O, S···H

{"distance_angstrom": 1.92, "energy_kj_per_mol": -17.0}
{"distance_angstrom": 2.12, "energy_kj_per_mol": -36.5}
{"distance_angstrom": 2.32, "energy_kj_per_mol": -40.9}
{"distance_angstrom": 2.52, "energy_kj_per_mol": -38.4}
{"distance_angstrom": 2.72, "energy_kj_per_mol": -33.6}
{"distance_angstrom": 3.02, "energy_kj_per_mol": -25.8}
{"distance_angstrom": 3.32, "energy_kj_per_mol": -19.2}
{"distance_angstrom": 3.82, "energy_kj_per_mol": -11.7}
{"distance_angstrom": 4.32, "energy_kj_per_mol": -7.4}
{"distance_angstrom": 5.32, "energy_kj_per_mol": -3.3}
{"distance_angstrom": 6.32, "energy_kj_per_mol": -1.6}
{"distance_angstrom": 8.32, "energy_kj_per_mol": -0.6}

NN and O=S=O, N···S

{"distance_angstrom": 2.10, "energy_kj_per_mol": -15.7}
{"distance_angstrom": 2.30, "energy_kj_per_mol": -33.4}
{"distance_angstrom": 2.50, "energy_kj_per_mol": -37.1}
{"distance_angstrom": 2.70, "energy_kj_per_mol": -35.0}
{"distance_angstrom": 2.90, "energy_kj_per_mol": -30.7}
{"distance_angstrom": 3.20, "energy_kj_per_mol": -23.7}
{"distance_angstrom": 3.50, "energy_kj_per_mol": -17.5}
{"distance_angstrom": 4.00, "energy_kj_per_mol": -10.2}
{"distance_angstrom": 4.50, "energy_kj_per_mol": -6.1}
{"distance_angstrom": 5.50, "energy_kj_per_mol": -2.5}
{"distance_angstrom": 6.50, "energy_kj_per_mol": -1.2}
{"distance_angstrom": 8.50, "energy_kj_per_mol": -0.4}

C#C[C@@H](C)C#N and c1ccncc1, C···N

{"distance_angstrom": 2.86, "energy_kj_per_mol": -10.1}
{"distance_angstrom": 3.06, "energy_kj_per_mol": -19.7}
{"distance_angstrom": 3.26, "energy_kj_per_mol": -21.9}
{"distance_angstrom": 3.46, "energy_kj_per_mol": -20.7}
{"distance_angstrom": 3.66, "energy_kj_per_mol": -18.2}
{"distance_angstrom": 3.96, "energy_kj_per_mol": -14.2}
{"distance_angstrom": 4.26, "energy_kj_per_mol": -10.8}
{"distance_angstrom": 4.76, "energy_kj_per_mol": -6.9}
{"distance_angstrom": 5.26, "energy_kj_per_mol": -4.5}
{"distance_angstrom": 6.26, "energy_kj_per_mol": -2.2}
{"distance_angstrom": 7.26, "energy_kj_per_mol": -1.2}
{"distance_angstrom": 9.26, "energy_kj_per_mol": -0.5}